Bond dissociation enthalpies, computed (isolated molecules, 298.15 K, from a machine-learned potential, ±0.7 kcal/mol):

CS(=O)(=O)c1ccc(SCCS(=O)(=O)c2ccc[nH]2)cc1

bond: radicals formed | bond dissociation enthalpy (kcal/mol)
C-H: CS(=O)(=O)c1ccc(SCCS(=O)(=O)c2[c]cc[nH]2)cc1 + hydrogen atom, [H] | 120.8
C-H: CS(=O)(=O)c1ccc(SCCS(=O)(=O)c2c[c]c[nH]2)cc1 + hydrogen atom, [H] | 120.2
C-H: CS(=O)(=O)c1ccc(SCCS(=O)(=O)c2cc[c][nH]2)cc1 + hydrogen atom, [H] | 120.1
C-H: CS(=O)(=O)c1[c]cc(SCCS(=O)(=O)c2ccc[nH]2)cc1 + hydrogen atom, [H] | 113.3
C-H: CS(=O)(=O)c1c[c]c(SCCS(=O)(=O)c2ccc[nH]2)cc1 + hydrogen atom, [H] | 112.4
C-H: [CH2]S(=O)(=O)c1ccc(SCCS(=O)(=O)c2ccc[nH]2)cc1 + hydrogen atom, [H] | 104.1
C-H: CS(=O)(=O)c1ccc(SC[CH]S(=O)(=O)c2ccc[nH]2)cc1 + hydrogen atom, [H] | 99.7
N-H: CS(=O)(=O)c1ccc(SCCS(=O)(=O)C2=CC=C[N]2)cc1 + hydrogen atom, [H] | 98.5
C-H: CS(=O)(=O)c1ccc(S[CH]CS(=O)(=O)c2ccc[nH]2)cc1 + hydrogen atom, [H] | 92.7
C-S: CS(=O)(=O)c1ccc(SCC[S](=O)=O)cc1 + [c]1ccc[nH]1 | 92.6
C-S: CS(=O)(=O)c1cc[c]cc1 + O=S(=O)(CC[S])c1ccc[nH]1 | 89.5
C-C: [CH2]Sc1ccc(S(C)(=O)=O)cc1 + [CH2]S(=O)(=O)c1ccc[nH]1 | 86.3
C-S: C[S](=O)=O + O=S(=O)(CCSc1cc[c]cc1)c1ccc[nH]1 | 83.7
C-S: [CH2]CSc1ccc(S(C)(=O)=O)cc1 + O=[S](=O)c1ccc[nH]1 | 73.2
C-S: methyl radical, [CH3] + O=[S](=O)c1ccc(SCCS(=O)(=O)c2ccc[nH]2)cc1 | 71.6
C-S: CS(=O)(=O)c1ccc([S])cc1 + [CH2]CS(=O)(=O)c1ccc[nH]1 | 70.0

CS(=O)(=O)c1cccc(Oc2nncnc2S(N)(=O)=O)c1

C-H: CS(=O)(=O)c1[c]ccc(Oc2nncnc2S(N)(=O)=O)c1 + hydrogen atom, [H] | 115.4
C-H: CS(=O)(=O)c1cc[c]c(Oc2nncnc2S(N)(=O)=O)c1 + hydrogen atom, [H] | 114.3
C-H: CS(=O)(=O)c1[c]c(Oc2nncnc2S(N)(=O)=O)ccc1 + hydrogen atom, [H] | 114.2
C-H: CS(=O)(=O)c1c[c]cc(Oc2nncnc2S(N)(=O)=O)c1 + hydrogen atom, [H] | 113.7
C-H: CS(=O)(=O)c1cccc(Oc2nn[c]nc2S(N)(=O)=O)c1 + hydrogen atom, [H] | 112.6
N-H: CS(=O)(=O)c1cccc(Oc2nncnc2S([NH])(=O)=O)c1 + hydrogen atom, [H] | 108.7
C-H: [CH2]S(=O)(=O)c1cccc(Oc2nncnc2S(N)(=O)=O)c1 + hydrogen atom, [H] | 104.5
C-O: CS(=O)(=O)c1cccc([O])c1 + NS(=O)(=O)c1[c]nncn1 | 83.7
C-S: C[S](=O)=O + NS(=O)(=O)c1ncnnc1Oc1c[c]ccc1 | 82.9
C-O: CS(=O)(=O)c1c[c]ccc1 + NS(=O)(=O)c1ncnnc1[O] | 82.7
N-S: CS(=O)(=O)c1cccc(Oc2nncnc2[S](=O)=O)c1 + amino radical, [NH2] | 80.3
C-S: methyl radical, [CH3] + NS(=O)(=O)c1ncnnc1Oc1cccc([S](=O)=O)c1 | 72.5
C-S: CS(=O)(=O)c1cccc(Oc2[c]ncnn2)c1 + N[S](=O)=O | 72.1

CS(=O)(=O)c1cccc(S(C)(=O)=O)c1Cl

C-H: CS(=O)(=O)c1[c]ccc(S(C)(=O)=O)c1Cl + hydrogen atom, [H] | 115.2
C-H: CS(=O)(=O)c1c[c]cc(S(C)(=O)=O)c1Cl + hydrogen atom, [H] | 114.3
C-H: [CH2]S(=O)(=O)c1cccc(S(C)(=O)=O)c1Cl + hydrogen atom, [H] | 105.0
C-Cl: CS(=O)(=O)c1[c]c(S(C)(=O)=O)ccc1 + chlorine atom, [Cl] | 92.0
C-S: C[S](=O)=O + CS(=O)(=O)c1ccc[c]c1Cl | 79.7
C-S: methyl radical, [CH3] + CS(=O)(=O)c1cccc([S](=O)=O)c1Cl | 73.0

CS(=O)(=O)c1cccc2c1CC(C#Cc1cc[nH]n1)CC2

C-C: [C]#CC1CCc2cccc(S(C)(=O)=O)c2C1 + [c]1cc[nH]n1 | 144.5
C-C: CS(=O)(=O)c1cccc2c1C[CH]CC2 + [C]#Cc1cc[nH]n1 | 122.5
C-H: CS(=O)(=O)c1cccc2c1CC(C#Cc1[c]c[nH]n1)CC2 + hydrogen atom, [H] | 121.4
C-H: CS(=O)(=O)c1cccc2c1CC(C#Cc1c[c][nH]n1)CC2 + hydrogen atom, [H] | 119.6
C-H: CS(=O)(=O)c1[c]ccc2c1CC(C#Cc1cc[nH]n1)CC2 + hydrogen atom, [H] | 114.4
C-H: CS(=O)(=O)c1c[c]cc2c1CC(C#Cc1cc[nH]n1)CC2 + hydrogen atom, [H] | 113.1
C-H: CS(=O)(=O)c1cc[c]c2c1CC(C#Cc1cc[nH]n1)CC2 + hydrogen atom, [H] | 112.4
C-H: [CH2]S(=O)(=O)c1cccc2c1CC(C#Cc1cc[nH]n1)CC2 + hydrogen atom, [H] | 103.6
N-H: CS(=O)(=O)c1cccc2c1CC(C#CC1=N[N]C=C1)CC2 + hydrogen atom, [H] | 102.7
C-H: CS(=O)(=O)c1cccc2c1CC(C#Cc1cc[nH]n1)[CH]C2 + hydrogen atom, [H] | 98.2
C-H: CS(=O)(=O)c1cccc2c1[CH]C(C#Cc1cc[nH]n1)CC2 + hydrogen atom, [H] | 87.2
C-H: CS(=O)(=O)c1cccc2c1CC(C#Cc1cc[nH]n1)C[CH]2 + hydrogen atom, [H] | 87.0
C-H: CS(=O)(=O)c1cccc2c1C[C](C#Cc1cc[nH]n1)CC2 + hydrogen atom, [H] | 86.1
C-S: C[S](=O)=O + C(#CC1CCc2ccc[c]c2C1)c1cc[nH]n1 | 82.6
C-S: methyl radical, [CH3] + O=[S](=O)c1cccc2c1CC(C#Cc1cc[nH]n1)CC2 | 71.6

CS(=O)(=O)c1cccc2c1OCN2

C-H: CS(=O)(=O)c1[c]ccc2c1OCN2 + hydrogen atom, [H] | 115.7
C-H: CS(=O)(=O)c1cc[c]c2c1OCN2 + hydrogen atom, [H] | 114.4
C-H: CS(=O)(=O)c1c[c]cc2c1OCN2 + hydrogen atom, [H] | 113.9
C-H: [CH2]S(=O)(=O)c1cccc2c1OCN2 + hydrogen atom, [H] | 104.5
C-H: CS(=O)(=O)c1cccc2c1O[CH]N2 + hydrogen atom, [H] | 90.0
C-S: C[S](=O)=O + [c]1cccc2c1OCN2 | 83.9
N-H: CS(=O)(=O)c1cccc2c1OC[N]2 + hydrogen atom, [H] | 77.4
C-S: methyl radical, [CH3] + O=[S](=O)c1cccc2c1OCN2 | 73.0

CS(=O)(=O)c1ccccc1C(N)F

C-H: CS(=O)(=O)c1[c]cccc1C(N)F + hydrogen atom, [H] | 114.5
C-H: CS(=O)(=O)c1ccc[c]c1C(N)F + hydrogen atom, [H] | 113.6
C-H: CS(=O)(=O)c1c[c]ccc1C(N)F + hydrogen atom, [H] | 113.4
C-H: CS(=O)(=O)c1cc[c]cc1C(N)F + hydrogen atom, [H] | 113.0
N-H: CS(=O)(=O)c1ccccc1C([NH])F + hydrogen atom, [H] | 104.5
C-H: [CH2]S(=O)(=O)c1ccccc1C(N)F + hydrogen atom, [H] | 104.2
C-C: CS(=O)(=O)c1[c]cccc1 + N[CH]F | 103.9
C-F: CS(=O)(=O)c1ccccc1[CH]N + fluorine atom, [F] | 99.3
C-H: CS(=O)(=O)c1ccccc1[C](N)F + hydrogen atom, [H] | 85.6
C-N: CS(=O)(=O)c1ccccc1[CH]F + amino radical, [NH2] | 83.3
C-S: C[S](=O)=O + NC(F)c1[c]cccc1 | 82.2
C-S: methyl radical, [CH3] + NC(F)c1ccccc1[S](=O)=O | 71.6

CS(=O)(=O)c1ccccc1NC(=O)C1CCOC1

C-N: CS(=O)(=O)c1[c]cccc1 + [NH]C(=O)C1CCOC1 | 116.5
C-H: CS(=O)(=O)c1[c]cccc1NC(=O)C1CCOC1 + hydrogen atom, [H] | 114.6
C-H: CS(=O)(=O)c1c[c]ccc1NC(=O)C1CCOC1 + hydrogen atom, [H] | 113.9
C-H: CS(=O)(=O)c1ccc[c]c1NC(=O)C1CCOC1 + hydrogen atom, [H] | 113.3
C-H: CS(=O)(=O)c1cc[c]cc1NC(=O)C1CCOC1 + hydrogen atom, [H] | 112.7
C-H: [CH2]S(=O)(=O)c1ccccc1NC(=O)C1CCOC1 + hydrogen atom, [H] | 103.8
N-H: CS(=O)(=O)c1ccccc1[N]C(=O)C1CCOC1 + hydrogen atom, [H] | 102.2
C-H: CS(=O)(=O)c1ccccc1NC(=O)C1[CH]COC1 + hydrogen atom, [H] | 97.2
C-H: CS(=O)(=O)c1ccccc1NC(=O)C1C[CH]OC1 + hydrogen atom, [H] | 95.9
C-H: CS(=O)(=O)c1ccccc1NC(=O)C1[CH]OCC1 + hydrogen atom, [H] | 94.9
C-H: CS(=O)(=O)c1ccccc1NC(=O)[C]1CCOC1 + hydrogen atom, [H] | 92.4
C-N: CS(=O)(=O)c1ccccc1[NH] + O=[C]C1CCOC1 | 90.1
C-C: CS(=O)(=O)c1ccccc1N[C]=O + [CH]1CCOC1 | 88.4
C-S: C[S](=O)=O + O=C(Nc1[c]cccc1)C1CCOC1 | 86.3
C-S: methyl radical, [CH3] + O=C(Nc1ccccc1[S](=O)=O)C1CCOC1 | 74.1

CS(=O)(=O)c1ccccc1NS(=O)(=O)C1CCc2ccccc2C1

C-H: CS(=O)(=O)c1[c]cccc1NS(=O)(=O)C1CCc2ccccc2C1 + hydrogen atom, [H] | 114.6
C-H: CS(=O)(=O)c1c[c]ccc1NS(=O)(=O)C1CCc2ccccc2C1 + hydrogen atom, [H] | 114.2
C-H: CS(=O)(=O)c1ccc[c]c1NS(=O)(=O)C1CCc2ccccc2C1 + hydrogen atom, [H] | 113.7
C-H: CS(=O)(=O)c1ccccc1NS(=O)(=O)C1CCc2cc[c]cc2C1 + hydrogen atom, [H] | 113.0
C-H: CS(=O)(=O)c1cc[c]cc1NS(=O)(=O)C1CCc2ccccc2C1 + hydrogen atom, [H] | 112.9
C-H: CS(=O)(=O)c1ccccc1NS(=O)(=O)C1CCc2c[c]ccc2C1 + hydrogen atom, [H] | 112.9
C-H: CS(=O)(=O)c1ccccc1NS(=O)(=O)C1CCc2ccc[c]c2C1 + hydrogen atom, [H] | 112.7
C-H: CS(=O)(=O)c1ccccc1NS(=O)(=O)C1CCc2[c]cccc2C1 + hydrogen atom, [H] | 112.4
C-N: CS(=O)(=O)c1[c]cccc1 + [NH]S(=O)(=O)C1CCc2ccccc2C1 | 107.6
C-H: [CH2]S(=O)(=O)c1ccccc1NS(=O)(=O)C1CCc2ccccc2C1 + hydrogen atom, [H] | 104.5
C-H: CS(=O)(=O)c1ccccc1NS(=O)(=O)C1[CH]Cc2ccccc2C1 + hydrogen atom, [H] | 98.4
C-H: CS(=O)(=O)c1ccccc1NS(=O)(=O)[C]1CCc2ccccc2C1 + hydrogen atom, [H] | 96.3
N-H: CS(=O)(=O)c1ccccc1[N]S(=O)(=O)C1CCc2ccccc2C1 + hydrogen atom, [H] | 95.8
C-H: CS(=O)(=O)c1ccccc1NS(=O)(=O)C1[CH]c2ccccc2CC1 + hydrogen atom, [H] | 86.9
C-H: CS(=O)(=O)c1ccccc1NS(=O)(=O)C1C[CH]c2ccccc2C1 + hydrogen atom, [H] | 86.0
C-S: C[S](=O)=O + O=S(=O)(Nc1[c]cccc1)C1CCc2ccccc2C1 | 85.9
C-S: CS(=O)(=O)c1ccccc1N[S](=O)=O + [CH]1CCc2ccccc2C1 | 76.6
C-S: methyl radical, [CH3] + O=[S](=O)c1ccccc1NS(=O)(=O)C1CCc2ccccc2C1 | 73.8
N-S: CS(=O)(=O)c1ccccc1[NH] + O=[S](=O)C1CCc2ccccc2C1 | 65.8